Torsional profiles, computed (isolated molecules, the rest relaxed at each angle, atoms numbered as in the SMILES, hydrogens last, ±0.4 kJ/mol)

C#C/C=C/[C@@H](C)O

C3-C4-C5-C6 angle (degrees): energy (kJ/mol)
0: 9
60: 12
120: 0
180: 14
240: 2
300: 12

NCN1C=CCC1

N1-C2-N3-C4 angle (degrees): energy (kJ/mol)
0: 21
60: 1
120: 9
180: 2
240: 9
300: 1

O/N=C/F

H5-O1-N2-C3 angle (degrees): energy (kJ/mol)
0: 25
60: 30
120: 14
180: 0
240: 14
300: 30

O=C1OC[C@@H](Cl)[C@@H]1c1ccccc1

C5-C7-C8-C9 angle (degrees): energy (kJ/mol)
0: 5
60: 1
120: 5
180: 5
240: 1
300: 5